Computed conformers of COC[C@H]1CC[C@@H]1[C@H]1CO1 (gas phase, atoms numbered as in the SMILES, hydrogens last, machine-learned potential, ±0.4 kJ/mol):

conformer: shape, energy above the lowest (kJ/mol)
1: C1-O2-C3-C4 180°; O2-C3-C4-C5 -175°; C6-C7-C8-C9 -133°, 0.00
2: C1-O2-C3-C4 -176°; O2-C3-C4-C5 -49°; C6-C7-C8-C9 110°, 4.11
3: C1-O2-C3-C4 -79°; O2-C3-C4-C5 -180°; C6-C7-C8-C9 -142°, 5.57
4: C1-O2-C3-C4 179°; O2-C3-C4-C5 -170°; C6-C7-C8-C9 -141°, 6.66
5: C1-O2-C3-C4 178°; O2-C3-C4-C5 -51°; C6-C7-C8-C9 -140°, 7.72